Relaxed molecules: calculated positions (Å); atoms in the order of the SMILES, hydrogens last

{"atoms": ["F", "C", "F", "F", "C", "C", "C", "C", "C", "C", "C", "C", "C", "C", "Cl", "C", "C", "C", "H", "H", "H", "H", "H", "H", "H", "H", "H", "H"],
 "positions": [[-1.892, 4.878, -1.308], [-1.28, 4.109, -2.222], [-0.207, 4.793, -2.641], [-2.115, 4.002, -3.26], [-0.905, 2.774, -1.656], [-1.735, 1.675, -1.844], [-1.398, 0.455, -1.274], [-0.239, 0.317, -0.507], [0.109, -0.982, 0.106], [-0.092, -2.179, -0.59], [0.226, -3.396, -0.004], [0.747, -3.437, 1.284], [0.955, -2.256, 1.99], [1.517, -2.288, 3.374], [3.291, -1.995, 3.36], [0.636, -1.039, 1.396], [0.584, 1.433, -0.329], [0.255, 2.654, -0.898], [-2.636, 1.773, -2.429], [-2.053, -0.396, -1.406], [-0.48, -2.15, -1.598], [0.071, -4.314, -0.553], [0.995, -4.388, 1.741], [1.371, -3.254, 3.844], [1.09, -1.51, 3.999], [0.783, -0.122, 1.954], [1.499, 1.336, 0.238], [0.904, 3.508, -0.766]]}

Bonds of each atom but hydrogen, with their lengths:
F1: C2 1.342
C2: F1 1.342, F3 1.340, F4 1.336, C5 1.498
F3: C2 1.340
F4: C2 1.336
C5: C2 1.498, C6 1.390, C18 1.391
C6: C5 1.390, C7 1.388, H19 1.079
C7: C6 1.388, C8 1.397, H20 1.082
C8: C7 1.397, C9 1.478, C17 1.398
C9: C8 1.478, C10 1.399, C16 1.395
C10: C9 1.399, C11 1.388, H21 1.080
C11: C10 1.388, C12 1.390, H22 1.081
C12: C11 1.390, C13 1.392, H23 1.084
C13: C12 1.392, C14 1.494, C16 1.391
C14: C13 1.494, Cl15 1.798, H24 1.084, H25 1.085
Cl15: C14 1.798
C16: C9 1.395, C13 1.391, H26 1.083
C17: C8 1.398, C18 1.387, H27 1.081
C18: C5 1.391, C17 1.387, H28 1.081

Aromatic bonds: C5:C6, C5:C18, C6:C7, C7:C8, C8:C17, C9:C10, C9:C16, C10:C11, C11:C12, C12:C13, C13:C16, C17:C18

SMILES: FC(F)(F)c1ccc(-c2cccc(CCl)c2)cc1

---

{"atoms": ["N", "C", "C", "C", "C", "C", "C", "C", "C", "C", "C", "C", "F", "F", "F", "C", "C", "H", "H", "H", "H", "H", "H", "H", "H", "H", "H"],
 "positions": [[-4.433, -4.487, -0.673], [-4.098, -3.432, -1.004], [-3.666, -2.101, -1.443], [-2.559, -2.187, -2.457], [-1.342, -1.638, -2.336], [-0.839, -0.88, -1.209], [0.396, -0.344, -1.203], [0.996, 0.434, -0.121], [2.177, 1.14, -0.375], [2.779, 1.909, 0.61], [2.206, 1.976, 1.876], [2.891, 2.772, 2.945], [3.339, 3.944, 2.48], [2.083, 3.033, 3.977], [3.956, 2.121, 3.437], [1.04, 1.271, 2.153], [0.442, 0.507, 1.163], [-3.373, -1.531, -0.565], [-4.534, -1.601, -1.877], [-2.794, -2.741, -3.356], [-0.651, -1.769, -3.161], [-1.483, -0.74, -0.35], [1.013, -0.475, -2.086], [2.622, 1.09, -1.359], [3.685, 2.457, 0.397], [0.603, 1.317, 3.139], [-0.454, -0.049, 1.399]]}

Bonds of each atom but hydrogen, with their lengths:
N1: C2 1.155
C2: N1 1.155, C3 1.467
C3: C2 1.467, C4 1.504, H18 1.087, H19 1.092
C4: C3 1.504, C5 1.341, H20 1.082
C5: C4 1.341, C6 1.448, H21 1.084
C6: C5 1.448, C7 1.346, H22 1.083
C7: C6 1.346, C8 1.462, H23 1.085
C8: C7 1.462, C9 1.399, C17 1.400
C9: C8 1.399, C10 1.387, H24 1.081
C10: C9 1.387, C11 1.391, H25 1.080
C11: C10 1.391, C12 1.499, C16 1.390
C12: C11 1.499, F13 1.338, F14 1.336, F15 1.342
F13: C12 1.338
F14: C12 1.336
F15: C12 1.342
C16: C11 1.390, C17 1.386, H26 1.079
C17: C8 1.400, C16 1.386, H27 1.081

Double bonds: C4=C5, C6=C7
Triple bond: N1#C2
Aromatic bonds: C8:C9, C8:C17, C9:C10, C10:C11, C11:C16, C16:C17

SMILES: N#CC/C=C\C=C\c1ccc(C(F)(F)F)cc1